Acidities of CCC(=N)O, calculated (gas phase, 298.15 K, ±1.7 kJ/mol)

ion formed: atom | deprotonation enthalpy (kJ/mol)
CCC(=N)[O-]: O | 1466